Acidities, computed (gas phase, 298.15 K, ±0.5 kcal/mol)

CC(C)CS(=O)(=O)NCCc1ccccc1

{"ion_formed": "CC(C)CS(=O)(=O)[N-]CCc1ccccc1", "atom": "N", "deprotonation_enthalpy_kcal_per_mol": 344.6}
{"ion_formed": "CC(C)[CH-]S(=O)(=O)NCCc1ccccc1", "atom": "C", "deprotonation_enthalpy_kcal_per_mol": 365.6}

CC(C)CS(=O)(=O)NCCl

{"ion_formed": "CC(C)[CH-]S(=O)(=O)NCCl", "atom": "C", "deprotonation_enthalpy_kcal_per_mol": 362.3}

CC(C)CS(=O)(=O)NCO

{"ion_formed": "CC(C)CS(=O)(=O)[N-]CO", "atom": "N", "deprotonation_enthalpy_kcal_per_mol": 341.4}
{"ion_formed": "CC(C)CS(=O)(=O)NC[O-]", "atom": "O", "deprotonation_enthalpy_kcal_per_mol": 351.2}
{"ion_formed": "CC(C)[CH-]S(=O)(=O)NCO", "atom": "C", "deprotonation_enthalpy_kcal_per_mol": 363.1}

CC(C)CS(=O)(=O)NCS

{"ion_formed": "CC(C)CS(=O)(=O)NC[S-]", "atom": "S", "deprotonation_enthalpy_kcal_per_mol": 333.3}
{"ion_formed": "CC(C)CS(=O)(=O)[N-]CS", "atom": "N", "deprotonation_enthalpy_kcal_per_mol": 339.1}
{"ion_formed": "CC(C)[CH-]S(=O)(=O)NCS", "atom": "C", "deprotonation_enthalpy_kcal_per_mol": 362.7}

CC(C)CS(=O)(=O)NCS(C)(=O)=O

{"ion_formed": "CC(C)CS(=O)(=O)[N-]CS(C)(=O)=O", "atom": "N", "deprotonation_enthalpy_kcal_per_mol": 330.0}
{"ion_formed": "[CH2-]S(=O)(=O)CNS(=O)(=O)CC(C)C", "atom": "C", "deprotonation_enthalpy_kcal_per_mol": 350.4}
{"ion_formed": "CC(C)CS(=O)(=O)N[CH-]S(C)(=O)=O", "atom": "C", "deprotonation_enthalpy_kcal_per_mol": 351.6}
{"ion_formed": "CC(C)[CH-]S(=O)(=O)NCS(C)(=O)=O", "atom": "C", "deprotonation_enthalpy_kcal_per_mol": 355.2}

CC(C)CS(=O)(=O)NC[N+](=O)[O-]

{"ion_formed": "CC(C)CS(=O)(=O)[N-]C[N+](=O)[O-]", "atom": "N", "deprotonation_enthalpy_kcal_per_mol": 328.4}
{"ion_formed": "CC(C)CS(=O)(=O)N[CH-][N+](=O)[O-]", "atom": "C", "deprotonation_enthalpy_kcal_per_mol": 337.4}
{"ion_formed": "CC(C)[CH-]S(=O)(=O)NC[N+](=O)[O-]", "atom": "C", "deprotonation_enthalpy_kcal_per_mol": 356.9}

CC(C)CS(=O)(=O)NCc1ccccc1

{"ion_formed": "CC(C)CS(=O)(=O)[N-]Cc1ccccc1", "atom": "N", "deprotonation_enthalpy_kcal_per_mol": 343.4}
{"ion_formed": "CC(C)[CH-]S(=O)(=O)NCc1ccccc1", "atom": "C", "deprotonation_enthalpy_kcal_per_mol": 366.7}

CCCNS(=O)(=O)CBr

{"ion_formed": "CCC[N-]S(=O)(=O)CBr", "atom": "N", "deprotonation_enthalpy_kcal_per_mol": 339.5}
{"ion_formed": "CCCNS(=O)(=O)[CH-]Br", "atom": "C", "deprotonation_enthalpy_kcal_per_mol": 356.1}

CCCNS(=O)(=O)CC#N

{"ion_formed": "CCC[N-]S(=O)(=O)CC#N", "atom": "N", "deprotonation_enthalpy_kcal_per_mol": 334.3}
{"ion_formed": "CCCNS(=O)(=O)[CH-]C#N", "atom": "C", "deprotonation_enthalpy_kcal_per_mol": 338.2}

CCCNS(=O)(=O)CC(=O)OC

{"ion_formed": "CCCNS(=O)(=O)[CH-]C(=O)OC", "atom": "C", "deprotonation_enthalpy_kcal_per_mol": 340.9}
{"ion_formed": "CCC[N-]S(=O)(=O)CC(=O)OC", "atom": "N", "deprotonation_enthalpy_kcal_per_mol": 343.5}

CCCNS(=O)(=O)CC(C)(C)C

{"ion_formed": "CCC[N-]S(=O)(=O)CC(C)(C)C", "atom": "N", "deprotonation_enthalpy_kcal_per_mol": 345.2}
{"ion_formed": "CCCNS(=O)(=O)[CH-]C(C)(C)C", "atom": "C", "deprotonation_enthalpy_kcal_per_mol": 366.6}

CCCNS(=O)(=O)CC(C)=O

{"ion_formed": "CCC[N-]S(=O)(=O)CC(C)=O", "atom": "N", "deprotonation_enthalpy_kcal_per_mol": 340.4}
{"ion_formed": "CCCNS(=O)(=O)[CH-]C(C)=O", "atom": "C", "deprotonation_enthalpy_kcal_per_mol": 342.0}
{"ion_formed": "[CH2-]C(=O)CS(=O)(=O)NCCC", "atom": "C", "deprotonation_enthalpy_kcal_per_mol": 345.5}